# Geometry, computed (isolated molecules, Å, at the energy minimum)

36
C13H17NO2S3
H 0.2020 -2.2553 -2.1645
C -1.6609 2.9573 1.3857
C -0.1446 -1.0538 3.4744
N -0.3685 -1.6998 4.7681
H -1.7522 -0.3051 -3.0576
O -0.5618 -0.9777 5.7356
H 0.9431 1.8407 -4.5020
C 0.3424 0.3070 -3.1031
C 1.1540 1.5434 -3.4757
C 0.7784 -0.2532 -1.7407
C 0.0201 0.9371 2.1629
H -1.4588 1.3360 -2.4760
H 2.2245 1.3577 -3.3874
C 0.3119 -1.2437 1.1253
S 0.5858 1.0438 -0.4672
C -0.1855 0.3297 3.3928
H 1.8471 -0.4647 -1.8083
C 0.0938 -1.8388 2.3639
H 0.0903 -3.0837 0.1119
S 2.3546 -2.5988 -0.1272
C -1.1515 0.5901 -3.2094
H -2.4190 2.5783 2.0656
C 0.0660 -1.5319 -1.3579
C 0.5863 -2.1278 -0.0574
H -1.7788 4.0328 1.2744
H 0.9032 2.3868 -2.8303
H -1.7450 2.4823 0.4114
H 0.5913 -0.4855 -3.8170
H -1.0051 -1.3511 -1.2424
O -0.3497 -2.9222 4.8024
H 2.8492 -1.3790 0.1176
H -0.3809 0.9234 4.2719
H -1.3824 0.9789 -4.2005
C 0.2857 0.1556 1.0138
S -0.0093 2.7048 2.0793
H 0.1241 -2.9136 2.4675
SMILES: CSc1cc([N+](=O)[O-])cc2c1S[C@H](C(C)C)C[C@H]2S

20
C7H11NO
H -0.0050 1.6028 0.1712
H -2.2011 -1.6254 1.3893
C 0.1566 0.7156 0.7787
H 1.5517 -0.2604 -0.5271
C -0.0631 1.0339 -2.2231
C -1.3329 -0.5219 -0.7201
C 1.5339 0.1600 0.4795
H 1.4016 2.6627 -2.8273
H 2.6520 -1.2592 1.2152
C -1.2522 -1.1425 1.6119
H -1.5284 -0.4014 -2.7729
H -0.4819 -1.9010 1.7539
O 1.8272 -0.8351 1.4555
H 2.2594 0.9778 0.5244
H -1.3603 -0.5871 2.5424
C 0.7234 1.8938 -2.5531
H 0.1170 1.0075 1.8287
N -0.9237 -0.2200 0.5404
H -2.0757 -1.3089 -0.7419
C -0.9985 0.0090 -1.9256
SMILES: C#C/C=C\N(C)CCO

12
C2H6ClFOSi
H 1.7433 0.5130 1.4723
H -0.0904 -1.3878 -0.0443
C 1.5597 -0.3400 0.8263
H -0.3150 -0.9105 1.6476
Cl 2.3025 0.0263 -0.7521
O -0.5780 0.6011 0.3025
C 0.0800 -0.5892 0.6822
H -1.4812 2.2308 -1.3382
Si -1.4434 0.7975 -1.0535
H -0.8987 -0.0308 -2.1366
F -2.9369 0.3107 -0.8272
H 2.0581 -1.2211 1.2210
SMILES: F[SiH2]OCCCl

22
C6H13NO2
H -0.7597 -0.8520 0.7208
H -0.8584 2.1049 -0.0211
H -2.8342 3.1422 0.8595
C -2.9269 2.2837 1.5316
O 1.5736 1.0397 -0.0755
O -2.4016 1.1182 0.9421
H 3.4121 -1.6619 -0.2864
C 0.9203 0.0297 -0.2963
N 1.4735 -1.0799 -0.8634
H -2.4123 2.5181 2.4683
C -1.0254 1.2645 0.6588
H 1.0020 -2.9828 -0.0798
C -0.5572 -0.0287 0.0338
H -3.9776 2.1010 1.7364
H 1.1502 -2.8808 -1.8382
C 0.7973 -2.3553 -0.9520
H -0.2747 -2.2242 -1.0435
C 2.9055 -1.1066 -1.0798
H 3.1194 -1.5879 -2.0331
H 3.2754 -0.0880 -1.0875
H -0.4645 1.4708 1.5751
H -1.1366 -0.2246 -0.8697
SMILES: COCCC(=O)N(C)C

15
C4H9PS
H -1.0216 -0.2232 2.3891
H -1.3662 1.1042 -0.5173
H 0.6901 -0.6384 2.2994
H 0.1161 0.8816 1.5905
H 0.7497 1.1680 -1.7767
C -0.1314 -0.1662 1.7627
H 1.9015 -1.1959 -0.2147
H -2.6235 -0.0433 -0.0359
C 1.3285 0.7078 -0.9779
H -1.8414 -0.2240 -1.6016
C -1.6754 0.0603 -0.5628
P -0.4709 -1.0889 0.2183
C 1.0841 -0.7336 -0.7671
S 2.3073 1.6425 -0.0869
H 0.9531 -1.2509 -1.7190
SMILES: CP(C)CC=S

20
C6H11ClO2
H 1.4668 0.9703 0.0848
C -1.1117 -0.3569 -2.5988
H 2.5114 0.1096 2.1605
H -1.5179 0.6544 -2.5775
H -1.9593 -1.0430 -2.6292
H -0.4840 -0.4997 -3.4722
O 0.8436 -0.9366 -1.3802
Cl -1.0840 2.3037 -0.1769
C -0.3244 -0.5963 -1.3462
C 1.4755 -0.1506 1.9233
H -2.1131 -0.3349 -0.1772
C -0.5735 0.8325 0.7430
O 1.4091 -1.4496 1.3689
H -1.1316 0.8868 1.6754
H 1.5208 -1.3746 0.4118
H 0.9256 -0.1842 2.8658
H 1.0870 1.9040 1.5186
C -1.0382 -0.4064 -0.0205
C 0.9159 0.9459 1.0256
H -0.8180 -1.2747 0.6010
SMILES: CC(=O)C[C@H](Cl)CCO